# Calculated enthalpies of isomers (gas phase, 298.15 K)

## C6H8F2OSi (±0.5 kcal/mol)

isomer: enthalpy above the lowest of these (kcal/mol)
FC(F)C[SiH2]c1ccco1: 0.0
FC(F)[SiH2]Cc1ccco1: 10.3
C=C/C=C(/C(=O)[SiH3])C(F)F: 30.7

## C16H23FO2S3 (±0.3 kcal/mol)

CCO[C@]1(O)Cc2ccsc2[C@H]([C@@H](F)CC[C@@H]2CSCS2)C1: 0.0
CCO[C@]1(O)Cc2ccsc2[C@@H]([C@H](F)CC[C@H]2CSCS2)C1: 0.0
CCO[C@]1(O)Cc2ccsc2[C@H]([C@H](F)CC[C@@H]2CSCS2)C1: 0.9
CCO[C@]1(O)Cc2ccsc2[C@H]([C@H](F)CC[C@H]2CSCS2)C1: 1.8

## C8H13NO (±0.2 kcal/mol)

C#C[C@H]1C[C@H](N(C)C)CO1: 0.0
C#C[C@H]1C[C@@H](N(C)C)CO1: 0.5

## C12H19NSi (±0.2 kcal/mol)

Nc1ccc([C@@H]2CC[C@@H]([SiH3])CC2)cc1: 0.0
Nc1ccc([C@@H]2CC[C@H]([SiH3])CC2)cc1: 1.3

## C12H18N2O3 (±0.3 kcal/mol)

CC(C)(C)[C@H]1CC[C@@H](OC(=O)c2ncon2)C1: 0.0
CC(C)(C)[C@H]1CC[C@H](OC(=O)c2ncon2)C1: 0.4

## C6H9BrO (±0.18 kcal/mol)

C=C(/C=C/Br)COC: 0.0
C=C(/C=C\Br)COC: 2.6

## C18H14N4O2 (±1 kcal/mol)

NC(=O)c1cccc(/C(=N\c2ccccn2)Oc2cccnc2)c1: 0.0
NC(=O)c1ccnc(/C=C/c2nccnc2Oc2ccccc2)c1: 6.1
CC(=O)Nc1nccc(C#Cc2cc3ncccc3cc2CO)n1: 20.0
c1cc(Oc2cc3ocnc3c3c2CNCC3)c2cnncc2c1: 30.0
O=C(c1cnc(/C=C/N2CCc3ccccc32)cn1)c1ncco1: 30.1

## C8H16N2O (±0.2 kcal/mol)

C=CO[C@H](/C=C/N(C)C)CN: 0.0
C=CO[C@H](/C=C\N(C)C)CN: 4.8